## Computed conformers of CC[C@H](C)OC(=O)Cc1ccc([N+](=O)[O-])cc1 (isolated molecules, atoms numbered as in the SMILES, hydrogens last, machine-learned potential, ±0.1 kcal/mol)

conformer: shape | energy above the lowest (kcal/mol)
- 1: C1-C2-C3-C4 -177°; C2-C3-O5-C6 -149°; C3-O5-C6-O7 -4°; O5-C6-C8-C9 -70°; C6-C8-C9-C10 99° | 0.00
- 2: C1-C2-C3-C4 -178°; C2-C3-O5-C6 -151°; C3-O5-C6-O7 -4°; O5-C6-C8-C9 -77°; C6-C8-C9-C10 101° | 0.01
- 3: C1-C2-C3-C4 -178°; C2-C3-O5-C6 -150°; C3-O5-C6-O7 -5°; O5-C6-C8-C9 -75°; C6-C8-C9-C10 109° | 0.05
- 4: C1-C2-C3-C4 -68°; C2-C3-O5-C6 -82°; C3-O5-C6-O7 -4°; O5-C6-C8-C9 -89°; C6-C8-C9-C10 -79° | 0.76
- 5: C1-C2-C3-C4 -177°; C2-C3-O5-C6 -156°; C3-O5-C6-O7 0°; O5-C6-C8-C9 -177°; C6-C8-C9-C10 -86° | 1.00